Relaxed molecules: computed positions (Å); atoms in the order of the SMILES, hydrogens last

26
C8H13NO4
C -0.972 -2.459 2.913
C -1.541 -1.344 2.046
C -1.931 -0.146 2.904
C -0.519 -0.953 0.985
C -1.102 -0.075 -0.087
O -2.256 0.213 -0.211
O -0.240 0.451 -1.026
N 1.097 0.018 -0.888
C 1.818 0.587 -1.772
C 1.335 1.570 -2.784
C 2.447 2.066 -3.667
O 3.589 1.693 -3.637
O 2.000 3.002 -4.522
H -0.065 -2.126 3.421
H -1.689 -2.760 3.676
H -0.720 -3.338 2.320
H -2.435 -1.710 1.537
H -2.362 0.652 2.302
H -1.055 0.245 3.426
H -2.664 -0.437 3.657
H 0.335 -0.445 1.434
H -0.103 -1.834 0.492
H 2.864 0.311 -1.755
H 0.856 2.421 -2.297
H 0.558 1.129 -3.411
H 2.758 3.267 -5.060

Bonds of each atom but hydrogen, with their lengths:
C1: C2 1.523, H14 1.092, H15 1.089, H16 1.090
C2: C1 1.523, C3 1.524, C4 1.524, H17 1.092
C3: C2 1.524, H18 1.089, H19 1.092, H20 1.090
C4: C2 1.524, C5 1.503, H21 1.090, H22 1.092
C5: C4 1.503, O6 1.196, O7 1.379
O6: C5 1.196
O7: C5 1.379, N8 1.412
N8: O7 1.412, C9 1.275
C9: N8 1.275, C10 1.491, H23 1.082
C10: C9 1.491, C11 1.504, H24 1.091, H25 1.091
C11: C10 1.504, O12 1.202, O13 1.344
O12: C11 1.202
O13: C11 1.344, H26 0.967

Double bonds: C5=O6, N8=C9, C11=O12

SMILES: CC(C)CC(=O)O/N=C\CC(=O)O

---

28
C10H16O2
C -0.518 3.903 -2.697
C -0.203 2.829 -2.251
C 0.169 1.540 -1.671
C 0.141 1.586 -0.143
C 0.575 0.285 0.520
O 0.499 0.418 1.924
O 1.916 0.101 0.118
C 2.518 -1.107 0.551
C -0.329 -0.879 0.142
C -0.427 -2.144 1.034
C -1.939 -2.184 0.726
C -1.852 -0.694 0.338
H -0.793 4.844 -3.104
H -0.519 0.778 -2.039
H 1.169 1.262 -2.005
H 0.815 2.374 0.200
H -0.862 1.833 0.204
H 0.982 1.215 2.159
H 3.584 -0.999 0.376
H 2.340 -1.277 1.614
H 2.149 -1.961 -0.018
H -0.111 -1.163 -0.888
H 0.172 -3.007 0.754
H -0.240 -1.890 2.075
H -2.149 -2.808 -0.141
H -2.614 -2.457 1.533
H -2.436 -0.345 -0.511
H -2.043 -0.056 1.199

Bonds of each atom but hydrogen, with their lengths:
C1: C2 1.205, H13 1.061
C2: C1 1.205, C3 1.462
C3: C2 1.462, C4 1.529, H14 1.091, H15 1.090
C4: C3 1.529, C5 1.523, H16 1.092, H17 1.090
C5: C4 1.523, O6 1.412, O7 1.412, C9 1.522
O6: C5 1.412, H18 0.961
O7: C5 1.412, C8 1.417
C8: O7 1.417, H19 1.086, H20 1.091, H21 1.091
C9: C5 1.522, C10 1.551, C12 1.547, H22 1.090
C10: C9 1.551, C11 1.544, H23 1.087, H24 1.088
C11: C10 1.544, C12 1.542, H25 1.089, H26 1.087
C12: C9 1.547, C11 1.542, H27 1.088, H28 1.089

Triple bond: C1#C2

SMILES: C#CCC[C@](O)(OC)C1CCC1

---

26
C11H12O2S
C -1.269 3.886 -2.469
C -0.661 2.533 -2.280
O -0.402 1.745 -3.152
O -0.440 2.282 -0.969
C -0.003 0.966 -0.688
C -1.103 -0.066 -0.727
S -2.669 0.303 -0.888
C -0.599 -1.483 -0.593
C 0.207 -1.684 0.668
C -0.421 -1.598 1.911
C 0.307 -1.759 3.083
C 1.675 -2.007 3.027
C 2.308 -2.094 1.793
C 1.576 -1.932 0.620
H -0.746 4.625 -1.868
H -1.239 4.151 -3.520
H -2.301 3.845 -2.129
H 0.783 0.669 -1.384
H 0.414 0.995 0.317
H 0.028 -1.695 -1.463
H -1.453 -2.156 -0.620
H -1.485 -1.403 1.956
H -0.193 -1.692 4.039
H 2.242 -2.134 3.938
H 3.370 -2.290 1.740
H 2.073 -2.004 -0.340

Bonds of each atom but hydrogen, with their lengths:
C1: C2 1.495, H15 1.087, H16 1.084, H17 1.087
C2: C1 1.495, O3 1.203, O4 1.353
O3: C2 1.203
O4: C2 1.353, C5 1.415
C5: O4 1.415, C6 1.509, H18 1.091, H19 1.088
C6: C5 1.509, S7 1.617, C8 1.510
S7: C6 1.617
C8: C6 1.510, C9 1.510, H20 1.093, H21 1.088
C9: C8 1.510, C10 1.395, C14 1.392
C10: C9 1.395, C11 1.389, H22 1.083
C11: C10 1.389, C12 1.391, H23 1.081
C12: C11 1.391, C13 1.390, H24 1.081
C13: C12 1.390, C14 1.392, H25 1.081
C14: C9 1.392, C13 1.392, H26 1.083

Double bonds: C2=O3, C6=S7
Aromatic bonds: C9:C10, C9:C14, C10:C11, C11:C12, C12:C13, C13:C14

SMILES: CC(=O)OCC(=S)Cc1ccccc1